## Computed reaction energies (isolated molecules, 298.15 K, machine-learned potential, ±0.6 kcal/mol)

reaction                                                                             type                                                heat of reaction (kcal/mol)
CC(C)C1NCCS1 + methane, C ⇌ CC1NCCS1 + propane, CCC                                  exchange of groups with methane                     4.4
CC(C)C1NCCS1 + chlorine, ClCl ⇌ CC(C)(Cl)C1NCCS1 + hydrogen chloride, Cl             chlorination of a saturated carbon                  -32.8
Nc1nncs1 + nitric acid, O[N+](=O)[O-] ⇌ Nc1nnc([N+](=O)[O-])s1 + water, O            nitration of the aromatic ring with nitric acid     -21.7
Nc1nncs1 + chlorine, ClCl ⇌ Nc1nnc(Cl)s1 + hydrogen chloride, Cl                     chlorination of the aromatic ring                   -25.5
N#CCC=NCBr + hydrogen, [H][H] ⇌ N#CCCNCBr                                            hydrogenation of the C=N bond                       -29.2
N#CCC=NCBr + water, O ⇌ NC(=O)CC=NCBr                                                addition of water to the C≡N bond                   -20.6
C1CC(C2=NCCO2)C1 + hydrogen, [H][H] ⇌ C1CC(C2NCCO2)C1                                hydrogenation of the C=N bond                       -10.4
C1CC(C2=NCCO2)C1 + hydrogen, [H][H] ⇌ CCC(C)C1=NCCO1                                 opening of the four-membered ring with hydrogen     -35.6
C=CC(Br)CC + hydrogen chloride, Cl ⇌ C=CC(Cl)CC + hydrogen bromide, Br               exchange of bromine for chlorine                    2.3
C=CC(Br)CC + methane, C ⇌ ethylene, C=C + CCC(C)Br                                   exchange of groups with methane                     4.2
N#CCC1C=CC1 + water, O ⇌ NC(=O)CC1C=CC1                                              addition of water to the C≡N bond                   -16.7
N#CCC1C=CC1 + water, O ⇌ N#CCC1CC(O)C1                                               addition of water to the C=C bond                   -16.1
COCC(=O)CN + hydroxylamine, NO ⇌ COCC(CN)=NO + water, O                              oxime formation                                     -10.6
COCC(=O)CN + water, O ⇌ COCC(O)(O)CN                                                 hydration of the carbonyl group                     -9.7
O=C(O)c1cc(S)on1 + methylamine, CN ⇌ CNC(=O)c1cc(S)on1 + water, O                    condensation of the acid with methylamine           -11.5
CC(=O)C=CN + water, O ⇌ CC(=O)CC(N)O                                                 addition of water to the C=C bond                   -3.5
CC(=O)C=CN + hydrogen cyanide, C#N ⇌ CC(O)(C#N)C=CN                                  addition of hydrogen cyanide to the carbonyl group  -0.8
Oc1cocn1 + nitric acid, O[N+](=O)[O-] ⇌ O=[N+]([O-])c1nc(O)co1 + water, O            nitration of the aromatic ring with nitric acid     -19.2
Oc1cocn1 + nitric acid, O[N+](=O)[O-] ⇌ O=[N+]([O-])c1ocnc1O + water, O              nitration of the aromatic ring with nitric acid     -26.4
CC(C)(C)CCN=[N+]=[N-] + methane, C ⇌ ethane, CC + CC(C)CCN=[N+]=[N-]                 exchange of groups with methane                     4.2
CC(C)(C)CCN=[N+]=[N-] + acetylene, C#C ⇌ CC(C)(C)CCn1ccnn1                           addition of acetylene to the azide                  -66.6
Nn1ccc(=O)cc1 + nitric acid, O[N+](=O)[O-] ⇌ Nn1ccc(=O)c([N+](=O)[O-])c1 + water, O  nitration of the aromatic ring with nitric acid     -23.9
Nn1ccc(=O)cc1 + chlorine, ClCl ⇌ Nn1ccc(=O)c(Cl)c1 + hydrogen chloride, Cl           chlorination of the aromatic ring                   -27.1